## Reaction energies (computed, isolated molecules, 298.15 K, from a machine-learned potential, ±3 kJ/mol)

| reaction | type | heat of reaction (kJ/mol) |
| --- | --- | --- |
| C#CC=CC(=O)OCC + C=CC (propene) ⇌ C#CC=CC(=O)OCCC=C + C (methane) | reverse of the exchange of groups with methane | -8.4 |
| C#CC=CC(=O)OCC(Cl)C=C + Cl (hydrogen chloride) ⇌ C#CC=CC(=O)OCCC=C + ClCl (chlorine) | reverse of the chlorination of a saturated carbon | 122.2 |
| C#CC=CC(=O)OCCC(Br)CBr ⇌ C#CC=CC(=O)OCCC=C + BrBr (bromine) | reverse of the addition of bromine to the C=C bond | 124.0 |
| C#CC=CC(=O)OCCC(C)Br ⇌ C#CC=CC(=O)OCCC=C + Br (hydrogen bromide) | reverse of the addition of hydrogen bromide to the C=C bond | 82.4 |
| C#CC=CC(=O)OCCCCCl ⇌ C#CC=CC(=O)OCCC=C + Cl (hydrogen chloride) | reverse of the addition of hydrogen chloride to the C=C bond | 63.2 |
| C#CC(Br)CC(=O)OCCC=C ⇌ C#CC=CC(=O)OCCC=C + Br (hydrogen bromide) | reverse of the addition of hydrogen bromide to the C=C bond | 45.8 |
| C#CC=CC(=O)OCCC + C=C (ethylene) ⇌ C#CC=CC(=O)OCCC=C + C (methane) | reverse of the exchange of groups with methane | -19.3 |
| C#CC=CC(=O)O + C=CCCO ⇌ C#CC=CC(=O)OCCC=C + O (water) | reverse of the hydrolysis of the C(=O)-O bond | -15.3 |
| C#CC1CC=CCC1C(=O)OCc1ccc(Cl)cc1 ⇌ C#CC=CC(=O)OCc1ccc(Cl)cc1 + C=CC=C (1,3-butadiene) | reverse of the Diels-Alder reaction with 1,3-butadiene | 159.7 |
| C#CC(Br)C(Br)C(=O)OCc1ccc(Cl)cc1 ⇌ C#CC=CC(=O)OCc1ccc(Cl)cc1 + BrBr (bromine) | reverse of the addition of bromine to the C=C bond | 78.8 |
| C#CC=CC(=O)O + OCc1ccc(Cl)cc1 ⇌ C#CC=CC(=O)OCc1ccc(Cl)cc1 + O (water) | reverse of the hydrolysis of the C(=O)-O bond | -22.0 |
| C#CC(Br)CC(=O)OCc1ccc(Cl)cc1 ⇌ C#CC=CC(=O)OCc1ccc(Cl)cc1 + Br (hydrogen bromide) | reverse of the addition of hydrogen bromide to the C=C bond | 47.0 |
| C#CC(O)CC(=O)OCc1ccc(Cl)cc1 ⇌ C#CC=CC(=O)OCc1ccc(Cl)cc1 + O (water) | reverse of the addition of water to the C=C bond | 23.9 |
| C#CC=CC(=O)OCc1ccc(Cl)cc1[N+](=O)[O-] + O (water) ⇌ C#CC=CC(=O)OCc1ccc(Cl)cc1 + O[N+](=O)[O-] (nitric acid) | reverse of the nitration of the aromatic ring with nitric acid | 110.3 |
| C=CC=CC(=O)OCc1ccc(Cl)cc1 ⇌ C#CC=CC(=O)OCc1ccc(Cl)cc1 + [H][H] (hydrogen) | reverse of the hydrogenation of the C#C bond to C=C | 182.2 |
| C#CC=CC(=O)OCc1ccc(Cl)c(Cl)c1 + Cl (hydrogen chloride) ⇌ C#CC=CC(=O)OCc1ccc(Cl)cc1 + ClCl (chlorine) | reverse of the chlorination of the aromatic ring | 113.4 |
| C#CCC=CC(=O)OCC(C)=NC + O (water) ⇌ C#CCC=CC(=O)OCC(C)=O + CN (methylamine) | reverse of the imine formation with methylamine | 2.1 |
| C#CCC=CC(=O)OCC(C)O ⇌ C#CCC=CC(=O)OCC(C)=O + [H][H] (hydrogen) | reverse of the hydrogenation of the C=O bond | 65.1 |
| C#CCC(Br)C(Br)C(=O)OCC(C)=O ⇌ C#CCC=CC(=O)OCC(C)=O + BrBr (bromine) | reverse of the addition of bromine to the C=C bond | 95.6 |
| C#CCC(Cl)CC(=O)OCC(C)=O ⇌ C#CCC=CC(=O)OCC(C)=O + Cl (hydrogen chloride) | reverse of the addition of hydrogen chloride to the C=C bond | 58.5 |
| C#CC(Cl)C=CC(=O)OCC(C)=O + Cl (hydrogen chloride) ⇌ C#CCC=CC(=O)OCC(C)=O + ClCl (chlorine) | reverse of the chlorination of a saturated carbon | 101.0 |
| C#CCCC(Br)C(=O)OCC(C)=O ⇌ C#CCC=CC(=O)OCC(C)=O + Br (hydrogen bromide) | reverse of the addition of hydrogen bromide to the C=C bond | 48.7 |
| C#CCC=CC(=O)OCC(C)=NO + O (water) ⇌ C#CCC=CC(=O)OCC(C)=O + NO (hydroxylamine) | reverse of the oxime formation | 46.2 |
| C#CCC(O)CC(=O)OCC(C)=O ⇌ C#CCC=CC(=O)OCC(C)=O + O (water) | reverse of the addition of water to the C=C bond | 48.6 |